Weakest bonds of unstable molecules, computed (gas phase, 298.15 K, ±1.9 kJ/mol)

molecule: weakest bond | bond dissociation enthalpy (kJ/mol)
CCC(=O)OO: O-O | 192.1
O=[N+]([O-])Nc1ncccc1Cl: N-N | 147.7
OOCCC(F)(F)F: O-O | 186.1
COOC=CCCN: O-O | 54.0
COOC1CCCC(O)C1: O-O | 161.8